## Interaction energies of ethane (CC) and bromomethane (CBr), C···Br (calculated, gas phase, molecules kept rigid in the shapes that they have in contact, zero with the same shapes far apart, ±0.4 kJ/mol)

distance (Å)  interaction energy (kJ/mol)
3.63          -2.7
3.83          -5.6
4.03          -6.2
4.23          -5.9
4.43          -5.1
4.73          -3.8
5.03          -2.7
5.53          -1.6
6.03          -0.9
7.03          -0.3
8.03          -0.2
10.03         0.0